Effects of one substituent, computed (gas phase, 298.15 K, machine-learned potential, ±2 kJ/mol)

**Bond dissociation enthalpy**

substituent	molecule	product	bond dissociation enthalpy (kJ/mol)
carbamoyl	NC(=O)c1ccccc1 (carbamoylbenzene)	NC(=O)c1[c]cccc1 + [H]	463.5
methylthio	CSc1ccccc1 (methylthiobenzene)	CSc1[c]cccc1 + [H]	465.2
vinyl	C=Cc1ccccc1 (styrene)	C=Cc1[c]cccc1 + [H]	469.1
hydroxymethyl	OCc1ccccc1 (benzyl alcohol)	OCc1[c]cccc1 + [H]	471.3
mercapto	Sc1ccccc1 (thiophenol)	Sc1[c]cccc1 + [H]	471.9
amino	Nc1ccccc1 (aniline)	Nc1[c]cccc1 + [H]	473.4
trifluoromethyl	FC(F)(F)c1ccccc1 (trifluoromethylbenzene)	FC(F)(F)c1[c]cccc1 + [H]	477.3
fluoro	Fc1ccccc1 (fluorobenzene)	Fc1[c]cccc1 + [H]	481.9

**Proton affinity**

substituent	molecule	product	proton affinity (kJ/mol)
H	CSSCC(C)(C)C	CS[SH+]CC(C)(C)C	827.6
mercapto	CC(C)(C)CSSCS	CC(C)(C)C[SH+]SCS	828.0
methylsulfonyl	CC(C)(C)CSSCS(C)(=O)=O	CC(C)(C)C[SH+]SCS(C)(=O)=O	830.5
fluoromethyl	CC(C)(C)CSSCCF	CC(C)(C)C[SH+]SCCF	839.3
methoxy	COCSSCC(C)(C)C	COCS[SH+]CC(C)(C)C	842.0
methoxycarbonyl	COC(=O)CSSCC(C)(C)C	COC(=O)CS[SH+]CC(C)(C)C	850.9
dimethylphosphino	CP(C)CSSCC(C)(C)C	CP(C)CS[SH+]CC(C)(C)C	855.1

substituent	molecule	product	proton affinity (kJ/mol)
trifluoromethyl	C=CC(OC(C)=O)C(F)(F)F	C=CC([OH+]C(C)=O)C(F)(F)F	725.5
cyanomethyl	C=CC(CC#N)OC(C)=O	C=CC(CC#N)[OH+]C(C)=O	746.9
4-(trifluoromethyl)phenyl	C=CC(OC(C)=O)c1ccc(C(F)(F)F)cc1	C=CC([OH+]C(C)=O)c1ccc(C(F)(F)F)cc1	759.0
methyl	C=CC(C)OC(C)=O	C=CC(C)[OH+]C(C)=O	772.8
dimethylphosphino	C=CC(OC(C)=O)P(C)C	C=CC([OH+]C(C)=O)P(C)C	776.4
ethyl	C=CC(CC)OC(C)=O	C=CC(CC)[OH+]C(C)=O	776.4
propargyl	C#CCC(C=C)OC(C)=O	C#CCC(C=C)[OH+]C(C)=O	781.9
cyclopropyl	C=CC(OC(C)=O)C1CC1	C=CC([OH+]C(C)=O)C1CC1	782.9